## Bond strengths of CCC1CCC(OC(C)=O)C1, computed (isolated molecules, 298.15 K, from a machine-learned potential, ±2 kJ/mol)

bond: radicals formed, bond dissociation enthalpy (kJ/mol)
C-C: ethyl radical ([CH2]C) + CC(=O)OC1C[CH]CC1, 358.6
C-O: CCC1C[CH]CC1 + CC([O])=O, 368.3
C-C: methyl radical ([CH3]) + [CH2]C1CCC(OC(C)=O)C1, 373.8
C-C: CCC1CCC(O[C]=O)C1 + methyl radical ([CH3]), 391.2
C-H: CC[C]1CCC(OC(C)=O)C1 + hydrogen atom ([H]), 399.0
C-H: CCC1C[CH]C(OC(C)=O)C1 + hydrogen atom ([H]), 405.4
C-H: CCC1[CH]CC(OC(C)=O)C1 + hydrogen atom ([H]), 406.0
C-H: CCC1[CH]C(OC(C)=O)CC1 + hydrogen atom ([H]), 407.3
C-H: CCC1CC[C](OC(C)=O)C1 + hydrogen atom ([H]), 409.0
C-H: [CH2]C(=O)OC1CCC(CC)C1 + hydrogen atom ([H]), 411.9
C-H: C[CH]C1CCC(OC(C)=O)C1 + hydrogen atom ([H]), 413.1
C-O: CCC1CCC([O])C1 + acetyl radical (C[C]=O), 416.6
C-H: [CH2]CC1CCC(OC(C)=O)C1 + hydrogen atom ([H]), 424.9